Calculated electron affinities of radicals (isolated molecules, 298.15 K, ±1.8 kJ/mol):

radical         anion            electron affinity (kJ/mol)
N[C](CF)C(=O)O  N[C-](CF)C(=O)O  149.4
NC(CF)C([O])=O  NC(CF)C(=O)[O-]  368.4